Isomers (calculated, isolated molecules, 298.15 K, ±3 kJ/mol)

C8H11N3O4:

isomer,relative enthalpy (kJ/mol)
CCOc1[nH]c(NC(C)=O)nc1C(=O)O,0
CCOc1nc(N)c(OC)c(C(=O)O)n1,63
COC(=O)[C@](C)(Oc1cnn[nH]1)C(C)=O,242
O=C(OCOc1cnn[nH]1)[C@H]1CCOC1,264
CC(C)(C)c1nc(C(=O)O)[nH]c1[N+](=O)[O-],281
O=[N+]([O-])[C@H]1COCC[C@@H]1Oc1cc[nH]n1,460

C18H19NOS:

isomer,relative enthalpy (kJ/mol)
C=C(CC(=O)c1ccccc1)n1cc2c(c1)SCCCC2,0
C(=C\N1CCc2ccccc2SC1)/COc1ccccc1,40
C(#Cc1cccc2c3c(oc12)CC3)NC[C@H]1CCCSC1,287